Calculated conformers (isolated molecules, atoms numbered as in the SMILES, hydrogens last, machine-learned potential, ±0.1 kcal/mol)

**FC(F)(F)NCn1ncnn1**

conformer	shape	relative energy (kcal/mol)
1	F1-C2-N5-C6 178°; C2-N5-C6-N7 71°; N5-C6-N7-N8 -112°	0.00
2	F1-C2-N5-C6 -56°; C2-N5-C6-N7 -163°; N5-C6-N7-N8 -69°	1.77
3	F1-C2-N5-C6 56°; C2-N5-C6-N7 144°; N5-C6-N7-N8 -88°	1.89
4	F1-C2-N5-C6 -179°; C2-N5-C6-N7 -122°; N5-C6-N7-N8 -74°	2.00

**CC(=O)NCC#CC(F)(F)F**

conformer	shape	relative energy (kcal/mol)
1	C1-C2-N4-C5 174°; C2-N4-C5-C6 -102°	0.00
2	C1-C2-N4-C5 174°; C2-N4-C5-C6 -111°	0.01
3	C1-C2-N4-C5 179°; C2-N4-C5-C6 -165°	0.20
4	C1-C2-N4-C5 -178°; C2-N4-C5-C6 164°	0.24
5	C1-C2-N4-C5 -16°; C2-N4-C5-C6 -73°	2.76

**CC(C)[C@H](O)/C=C/C(=O)F**

conformer	shape	relative energy (kcal/mol)
1	C1-C2-C4-O5 -63°; C2-C4-O5-H19 64°; C2-C4-C6-C7 124°; C6-C7-C8-O9 0°	0.00
2	C1-C2-C4-O5 62°; C2-C4-O5-H19 56°; C2-C4-C6-C7 121°; C6-C7-C8-O9 -1°	0.30
3	C1-C2-C4-O5 -65°; C2-C4-O5-H19 175°; C2-C4-C6-C7 -113°; C6-C7-C8-O9 180°	0.87
4	C1-C2-C4-O5 -170°; C2-C4-O5-H19 55°; C2-C4-C6-C7 -100°; C6-C7-C8-O9 -180°	1.33
5	C1-C2-C4-O5 -57°; C2-C4-O5-H19 -58°; C2-C4-C6-C7 -121°; C6-C7-C8-O9 -2°	1.69

**N#Cc1ccc([SiH2]OCC(F)(F)F)cc1**

conformer	shape	relative energy (kcal/mol)
1	C5-C6-Si7-O8 -100°; C6-Si7-O8-C9 35°; Si7-O8-C9-C10 79°; O8-C9-C10-F11 179°	0.00
2	C5-C6-Si7-O8 45°; C6-Si7-O8-C9 53°; Si7-O8-C9-C10 -144°; O8-C9-C10-F11 -179°	0.21
3	C5-C6-Si7-O8 38°; C6-Si7-O8-C9 -152°; Si7-O8-C9-C10 -85°; O8-C9-C10-F11 -59°	0.55
4	C5-C6-Si7-O8 -70°; C6-Si7-O8-C9 -95°; Si7-O8-C9-C10 83°; O8-C9-C10-F11 57°	0.59
5	C5-C6-Si7-O8 -83°; C6-Si7-O8-C9 116°; Si7-O8-C9-C10 -93°; O8-C9-C10-F11 62°	0.64

**CN(C)[C@]12CCN[C@H]1NCN2[C@H](F)Sc1ccnc2ncoc12**

conformer	shape	relative energy (kcal/mol)
1	C1-N2-C4-C5 174°; C10-N11-C12-F13 52°; N11-C12-S14-C15 -169°; C12-S14-C15-C16 -14°	0.00
2	C1-N2-C4-C5 48°; C10-N11-C12-F13 54°; N11-C12-S14-C15 -59°; C12-S14-C15-C16 -79°	0.28
3	C1-N2-C4-C5 -65°; C10-N11-C12-F13 55°; N11-C12-S14-C15 -57°; C12-S14-C15-C16 110°	0.88
4	C1-N2-C4-C5 178°; C10-N11-C12-F13 32°; N11-C12-S14-C15 52°; C12-S14-C15-C16 80°	3.95
5	C1-N2-C4-C5 52°; C10-N11-C12-F13 42°; N11-C12-S14-C15 61°; C12-S14-C15-C16 -111°	4.66

**CN(C)[C@]12CCN[C@H]1NCN2[C@@H](F)Sc1ccnc2ncoc12**

conformer	shape	relative energy (kcal/mol)
1	C1-N2-C4-C5 46°; C10-N11-C12-F13 63°; N11-C12-S14-C15 163°; C12-S14-C15-C16 17°	0.00
2	C1-N2-C4-C5 170°; C10-N11-C12-F13 172°; N11-C12-S14-C15 -45°; C12-S14-C15-C16 109°	0.46
3	C1-N2-C4-C5 57°; C10-N11-C12-F13 -60°; N11-C12-S14-C15 55°; C12-S14-C15-C16 -115°	0.70
4	C1-N2-C4-C5 62°; C10-N11-C12-F13 76°; N11-C12-S14-C15 55°; C12-S14-C15-C16 -138°	1.81
5	C1-N2-C4-C5 58°; C10-N11-C12-F13 -48°; N11-C12-S14-C15 -173°; C12-S14-C15-C16 -68°	2.40